Reaction thermochemistry, calculated (isolated molecules, 298.15 K, machine-learned potential, ±0.6 kcal/mol)

reaction: type; reaction enthalpy (kcal/mol)
- O=Cc1cnc(Cl)c(F)c1 + hydrogen chloride, Cl = O=Cc1cncc(F)c1 + chlorine, ClCl: reverse of the chlorination of the aromatic ring; 28.4
- CN=Cc1cncc(F)c1 + water, O = O=Cc1cncc(F)c1 + methylamine, CN: reverse of the imine formation with methylamine; 7.4
- O=Cc1cc(F)cnc1Cl + hydrogen chloride, Cl = O=Cc1cncc(F)c1 + chlorine, ClCl: reverse of the chlorination of the aromatic ring; 29.1
- OC(O)c1cncc(F)c1 = O=Cc1cncc(F)c1 + water, O: reverse of the hydration of the carbonyl group; 5.3
- O=Cc1cncc(F)c1[N+](=O)[O-] + water, O = O=Cc1cncc(F)c1 + nitric acid, O[N+](=O)[O-]: reverse of the nitration of the aromatic ring with nitric acid; 17.7
- O=Cc1cc(F)cnc1[N+](=O)[O-] + water, O = O=Cc1cncc(F)c1 + nitric acid, O[N+](=O)[O-]: reverse of the nitration of the aromatic ring with nitric acid; 24.1
- ON=Cc1cncc(F)c1 + water, O = O=Cc1cncc(F)c1 + hydroxylamine, NO: reverse of the oxime formation; 14.4
- OCc1cncc(F)c1 = O=Cc1cncc(F)c1 + hydrogen, [H][H]: reverse of the hydrogenation of the C=O bond; 16.1
- formaldehyde, C=O + Cc1cncc(O)c1 = O=Cc1cncc(O)c1 + methane, C: reverse of the exchange of groups with methane; -11.2
- CN=Cc1cncc(O)c1 + water, O = O=Cc1cncc(O)c1 + methylamine, CN: reverse of the imine formation with methylamine; 6.1
- O=C(O)c1cncc(O)c1 + water, O = O=Cc1cncc(O)c1 + hydrogen peroxide, OO: reverse of the oxidation of the C(=O)-H group with hydrogen peroxide; 87.0
- N#CC(O)c1cncc(O)c1 = O=Cc1cncc(O)c1 + hydrogen cyanide, C#N: reverse of the addition of hydrogen cyanide to the carbonyl group; 8.5
- O=Cc1cncc(O)c1Cl + hydrogen chloride, Cl = O=Cc1cncc(O)c1 + chlorine, ClCl: reverse of the chlorination of the aromatic ring; 27.2
- ON=Cc1cncc(O)c1 + water, O = O=Cc1cncc(O)c1 + hydroxylamine, NO: reverse of the oxime formation; 13.0
- O=Cc1cnc([N+](=O)[O-])c(O)c1 + water, O = O=Cc1cncc(O)c1 + nitric acid, O[N+](=O)[O-]: reverse of the nitration of the aromatic ring with nitric acid; 30.4
- OCc1cncc(O)c1 = O=Cc1cncc(O)c1 + hydrogen, [H][H]: reverse of the hydrogenation of the C=O bond; 14.5
- O=[N+]([O-])c1c(O)cncc1CO + water, O = OCc1cncc(O)c1 + nitric acid, O[N+](=O)[O-]: reverse of the nitration of the aromatic ring with nitric acid; 29.1
- OCc1cncc(O)c1Cl + hydrogen chloride, Cl = OCc1cncc(O)c1 + chlorine, ClCl: reverse of the chlorination of the aromatic ring; 30.1
- O=Cc1cncc(O)c1 + hydrogen, [H][H] = OCc1cncc(O)c1: reverse of the loss of hydrogen from the alcohol; -14.5
- methanol, CO + Cc1cncc(O)c1 = OCc1cncc(O)c1 + methane, C: reverse of the exchange of groups with methane; -4.0
- Oc1cncc(C(O)Cl)c1 + hydrogen chloride, Cl = OCc1cncc(O)c1 + chlorine, ClCl: reverse of the chlorination of a saturated carbon; 32.6
- O=[N+]([O-])c1ncc(CO)cc1O + water, O = OCc1cncc(O)c1 + nitric acid, O[N+](=O)[O-]: reverse of the nitration of the aromatic ring with nitric acid; 33.0
- OCc1cnc(Cl)c(O)c1 + hydrogen chloride, Cl = OCc1cncc(O)c1 + chlorine, ClCl: reverse of the chlorination of the aromatic ring; 33.0
- OCc1cc(S)cnc1Cl + hydrogen chloride, Cl = OCc1cncc(S)c1 + chlorine, ClCl: reverse of the chlorination of the aromatic ring; 31.3
- OC(Cl)c1cncc(S)c1 + hydrogen chloride, Cl = OCc1cncc(S)c1 + chlorine, ClCl: reverse of the chlorination of a saturated carbon; 32.4
- OCc1cnc(Cl)c(S)c1 + hydrogen chloride, Cl = OCc1cncc(S)c1 + chlorine, ClCl: reverse of the chlorination of the aromatic ring; 30.7
- O=Cc1cncc(S)c1 + hydrogen, [H][H] = OCc1cncc(S)c1: reverse of the loss of hydrogen from the alcohol; -15.0
- methanol, CO + Cc1cncc(S)c1 = OCc1cncc(S)c1 + methane, C: reverse of the exchange of groups with methane; -4.2
- O=[N+]([O-])c1c(S)cncc1CO + water, O = OCc1cncc(S)c1 + nitric acid, O[N+](=O)[O-]: reverse of the nitration of the aromatic ring with nitric acid; 25.6
- O=[N+]([O-])c1ncc(CO)cc1S + water, O = OCc1cncc(S)c1 + nitric acid, O[N+](=O)[O-]: reverse of the nitration of the aromatic ring with nitric acid; 26.4